Vibrations, computed (isolated molecules, harmonic):

NC[C@H]1C(=O)NC(=O)[C@@H]1OC(F)(F)F, C6H7F3N2O3

Frequencies (harmonic, cm-1): 28, 42, 56, 101, 133, 144, 197, 212, 257, 280, 300, 407, 416, 453, 518, 558, 604, 614, 628, 638, 660, 682, 719, 753, 838, 887, 916, 934, 954, 1001, 1103, 1123, 1145, 1181, 1196, 1206, 1235, 1277, 1298, 1322, 1338, 1357, 1371, 1382, 1419, 1432, 1506, 1664, 1813, 1861, 3038, 3064, 3081, 3102, 3516, 3606, 3618
Zero-point energy: 93.2 kcal/mol
Entropy at 298.15 K (vibrations below 60 cm^-1 counted as 60): 472.4 J/(mol K)
Rotational constants (GHz): 1.119, 0.500, 0.395

NC[C@H]1C(=O)NC(=O)[C@H]1Oc1ccccc1, C11H12N2O3

Frequencies (harmonic, cm-1): 32, 45, 61, 102, 131, 151, 190, 223, 234, 271, 285, 316, 384, 419, 427, 496, 526, 566, 582, 621, 632, 643, 687, 704, 718, 769, 784, 820, 836, 846, 878, 897, 912, 938, 980, 1000, 1014, 1019, 1044, 1051, 1102, 1125, 1147, 1171, 1177, 1195, 1213, 1271, 1272, 1288, 1322, 1336, 1350, 1358, 1373, 1374, 1397, 1423, 1491, 1502, 1532, 1640, 1648, 1659, 1807, 1851, 3034, 3036, 3101, 3106, 3186, 3193, 3204, 3212, 3221, 3525, 3617, 3621
Zero-point energy: 140.5 kcal/mol
Entropy at 298.15 K (vibrations below 60 cm^-1 counted as 60): 489.9 J/(mol K)
Rotational constants (GHz): 1.229, 0.318, 0.280

NC[C@H]1C(=O)NC(=O)[C@@H]1Oc1ccccc1, C11H12N2O3

Frequencies (harmonic, cm-1): 28, 43, 55, 103, 116, 137, 174, 202, 250, 269, 279, 300, 392, 411, 419, 507, 544, 561, 576, 621, 625, 641, 662, 699, 705, 753, 767, 820, 830, 856, 902, 904, 923, 955, 977, 997, 1003, 1018, 1046, 1101, 1110, 1117, 1137, 1171, 1185, 1196, 1208, 1241, 1276, 1297, 1326, 1334, 1357, 1360, 1370, 1383, 1404, 1423, 1492, 1506, 1532, 1641, 1650, 1664, 1804, 1848, 3031, 3040, 3062, 3094, 3185, 3193, 3205, 3212, 3225, 3513, 3602, 3617
Zero-point energy: 140.4 kcal/mol
Entropy at 298.15 K (vibrations below 60 cm^-1 counted as 60): 494.0 J/(mol K)
Rotational constants (GHz): 1.122, 0.309, 0.275

NC[C@H]1C(=O)NC(=O)[C@@H]1c1ccc(N)cc1, C11H13N3O2

Frequencies (harmonic, cm-1): 26, 37, 58, 99, 120, 137, 169, 208, 235, 267, 278, 299, 361, 384, 408, 415, 459, 519, 552, 562, 614, 634, 639, 649, 659, 666, 739, 751, 814, 828, 838, 846, 873, 910, 937, 945, 961, 969, 1005, 1035, 1088, 1096, 1131, 1146, 1180, 1197, 1202, 1209, 1235, 1280, 1308, 1320, 1335, 1354, 1358, 1367, 1381, 1389, 1422, 1474, 1506, 1563, 1634, 1659, 1664, 1677, 1796, 1838, 3025, 3039, 3049, 3084, 3165, 3166, 3182, 3184, 3509, 3566, 3597, 3622, 3668
Zero-point energy: 148.1 kcal/mol
Entropy at 298.15 K (vibrations below 60 cm^-1 counted as 60): 501.9 J/(mol K)
Rotational constants (GHz): 1.045, 0.312, 0.273